Conformers of N#Cc1cnc2cnnnc2c1CN, calculated (gas phase, atoms numbered as in the SMILES, hydrogens last, from a machine-learned potential, ±0.1 kcal/mol)

conformer	shape	relative energy (kcal/mol)
1	C11-C12-C13-N14 68°; C12-C13-N14-H19 58°	0.00
2	C11-C12-C13-N14 66°; C12-C13-N14-H19 164°	0.12
3	C11-C12-C13-N14 108°; C12-C13-N14-H19 -159°	1.36